# Reaction energies (calculated, isolated molecules, 298.15 K, ±0.03 eV)

{"reaction": "CN(C)N1CCC(C(F)(F)F)CC1 + chlorine, ClCl -> CN(C)N1CCC(Cl)(C(F)(F)F)CC1 + hydrogen chloride, Cl", "type": "chlorination of a saturated carbon", "delta_h_ev": -1.208}
{"reaction": "CN(C)N1CCC(CN)CC1 + chlorine, ClCl -> CN(C)N1CCC(CN)C(Cl)C1 + hydrogen chloride, Cl", "type": "chlorination of a saturated carbon", "delta_h_ev": -1.375}
{"reaction": "CN(C)N1CCC(CO)CC1 + chlorine, ClCl -> CN(C)N1CCC(C(O)Cl)CC1 + hydrogen chloride, Cl", "type": "chlorination of a saturated carbon", "delta_h_ev": -1.511}